Computed conformers (gas phase, atoms numbered as in the SMILES, hydrogens last, from a machine-learned potential, ±0.4 kJ/mol):

**CC(C)(C)N1CC[C@@H](CO)CC1=O**

conformer: shape | energy above the lowest (kJ/mol)
1: C1-C2-N5-C6 134°; C7-C8-C9-O10 59°; C8-C9-O10-H30 67°; hydrogen bond O10-H···O13 2.27 Å | 0.00
2: C1-C2-N5-C6 -21°; C7-C8-C9-O10 -63°; C8-C9-O10-H30 -180° | 1.15
3: C1-C2-N5-C6 -22°; C7-C8-C9-O10 58°; C8-C9-O10-H30 175° | 3.06
4: C1-C2-N5-C6 141°; C7-C8-C9-O10 -54°; C8-C9-O10-H30 -68° | 3.99
5: C1-C2-N5-C6 -23°; C7-C8-C9-O10 57°; C8-C9-O10-H30 77° | 4.05

**CC(C)(C)N1CC[C@@H](Cl)CC1=O**

1: C1-C2-N5-C6 23° | 0.00
2: C1-C2-N5-C6 -139° | 0.95
3: C1-C2-N5-C6 -100° | 9.99
4: C1-C2-N5-C6 -18° | 11.87

**CC(C)(C)N1CC[C@@H](c2ccccc2)CC1=O**

1: C1-C2-N5-C6 99°; C7-C8-C9-C10 -121° | 0.00
2: C1-C2-N5-C6 125°; C7-C8-C9-C10 83° | 7.40
3: C1-C2-N5-C6 18°; C7-C8-C9-C10 -123° | 7.46
4: C1-C2-N5-C6 23°; C7-C8-C9-C10 63° | 7.76

**CC(C)[C@@H]1CCN(C(C)C)C(=O)C1**

1: C1-C2-C4-C5 174°; C6-N7-C8-C9 -79° | 0.00
2: C1-C2-C4-C5 175°; C6-N7-C8-C9 104° | 5.13
3: C1-C2-C4-C5 67°; C6-N7-C8-C9 60° | 7.05
4: C1-C2-C4-C5 177°; C6-N7-C8-C9 -61° | 8.48
5: C1-C2-C4-C5 -59°; C6-N7-C8-C9 68° | 9.75

**CC(C)[C@@H]1CCN(C(F)(F)F)C(=O)C1**

1: C1-C2-C4-C5 177°; C6-N7-C8-F9 -31° | 0.00
2: C1-C2-C4-C5 -57°; C6-N7-C8-F9 155° | 7.78
3: C1-C2-C4-C5 -59°; C6-N7-C8-F9 -7° | 8.55
4: C1-C2-C4-C5 68°; C6-N7-C8-F9 153° | 8.75

**CC(C)[C@@H]1CCN(C)C(=O)C1**

1: C1-C2-C4-C5 177° | 0.00
2: C1-C2-C4-C5 -58° | 11.33
3: C1-C2-C4-C5 180° | 11.65
4: C1-C2-C4-C5 -58° | 12.75
5: C1-C2-C4-C5 169° | 13.01